# Bond dissociation enthalpy by substituent, calculated (isolated molecules, 298.15 K, ±2 kJ/mol)

substituent,molecule,product,bond dissociation enthalpy (kJ/mol)
cyclopropyl,C#CCC(CN)CC1CC1,C#CCC([CH2])CC1CC1 + [NH2],360
benzyl,C#CCC(CN)CCc1ccccc1,C#CCC([CH2])CCc1ccccc1 + [NH2],359
dimethylphosphino,C#CCC(CN)CP(C)C,C#CCC([CH2])CP(C)C + [NH2],362
propynyl,C#CCC(CN)CC#CC,C#CCC([CH2])CC#CC + [NH2],361
H,C#CCC(C)CN,C#CCC([CH2])C + [NH2],361
4-methylphenyl,C#CCC(CN)Cc1ccc(C)cc1,C#CCC([CH2])Cc1ccc(C)cc1 + [NH2],361